Enthalpies of homolysis, computed (gas phase, 298.15 K, some bonds left out, from a machine-learned potential, ±0.5 kcal/mol)

Cc1csc(N)n1:

{"bond": "N-H", "radicals_formed": "Cc1csc([NH])n1 + hydrogen atom ([H])", "enthalpy_of_homolysis_kcal_per_mol": 86.9}
{"bond": "C-H", "radicals_formed": "[CH2]c1csc(N)n1 + hydrogen atom ([H])", "enthalpy_of_homolysis_kcal_per_mol": 89.3}
{"bond": "C-N", "radicals_formed": "Cc1cs[c]n1 + amino radical ([NH2])", "enthalpy_of_homolysis_kcal_per_mol": 105.4}
{"bond": "C-C", "radicals_formed": "methyl radical ([CH3]) + Nc1n[c]cs1", "enthalpy_of_homolysis_kcal_per_mol": 106.8}
{"bond": "C-H", "radicals_formed": "Cc1[c]sc(N)n1 + hydrogen atom ([H])", "enthalpy_of_homolysis_kcal_per_mol": 118.6}

C#CCC(C)=C[Si](C)(C)C:

{"bond": "C-H", "radicals_formed": "C#C[CH]C(C)=C[Si](C)(C)C + hydrogen atom ([H])", "enthalpy_of_homolysis_kcal_per_mol": 79.6}
{"bond": "C-C", "radicals_formed": "C#C[CH2] + C[C]=C[Si](C)(C)C", "enthalpy_of_homolysis_kcal_per_mol": 83.9}
{"bond": "C-H", "radicals_formed": "C#CCC([CH2])=C[Si](C)(C)C + hydrogen atom ([H])", "enthalpy_of_homolysis_kcal_per_mol": 88.3}
{"bond": "C-Si", "radicals_formed": "C#CCC(C)=C[Si](C)C + methyl radical ([CH3])", "enthalpy_of_homolysis_kcal_per_mol": 90.8}
{"bond": "C-C", "radicals_formed": "C#CC[C]=C[Si](C)(C)C + methyl radical ([CH3])", "enthalpy_of_homolysis_kcal_per_mol": 97.6}
{"bond": "C-H", "radicals_formed": "C#CCC(C)=C[Si]([CH2])(C)C + hydrogen atom ([H])", "enthalpy_of_homolysis_kcal_per_mol": 101.0}
{"bond": "C-H", "radicals_formed": "C#CCC(C)=[C][Si](C)(C)C + hydrogen atom ([H])", "enthalpy_of_homolysis_kcal_per_mol": 101.9}
{"bond": "C-Si", "radicals_formed": "[CH]=C(C)CC#C + C[Si](C)C", "enthalpy_of_homolysis_kcal_per_mol": 102.0}
{"bond": "C-H", "radicals_formed": "[C]#CCC(C)=C[Si](C)(C)C + hydrogen atom ([H])", "enthalpy_of_homolysis_kcal_per_mol": 133.4}

OCN1CCN(F)CC1:

{"bond": "F-N", "radicals_formed": "OCN1CC[N]CC1 + fluorine atom ([F])", "enthalpy_of_homolysis_kcal_per_mol": 72.1}
{"bond": "C-N", "radicals_formed": "[CH2]O + FN1CC[N]CC1", "enthalpy_of_homolysis_kcal_per_mol": 82.3}
{"bond": "C-O", "radicals_formed": "hydroxyl radical ([OH]) + [CH2]N1CCN(F)CC1", "enthalpy_of_homolysis_kcal_per_mol": 90.8}
{"bond": "C-H", "radicals_formed": "OCN1[CH]CN(F)CC1 + hydrogen atom ([H])", "enthalpy_of_homolysis_kcal_per_mol": 93.3}
{"bond": "C-H", "radicals_formed": "O[CH]N1CCN(F)CC1 + hydrogen atom ([H])", "enthalpy_of_homolysis_kcal_per_mol": 95.3}
{"bond": "O-H", "radicals_formed": "[O]CN1CCN(F)CC1 + hydrogen atom ([H])", "enthalpy_of_homolysis_kcal_per_mol": 105.2}

CSCC(=O)c1cccc(C2CC2)c1:

{"bond": "C-S", "radicals_formed": "C[S] + [CH2]C(=O)c1cccc(C2CC2)c1", "enthalpy_of_homolysis_kcal_per_mol": 67.5}
{"bond": "C-S", "radicals_formed": "methyl radical ([CH3]) + O=C(C[S])c1cccc(C2CC2)c1", "enthalpy_of_homolysis_kcal_per_mol": 75.2}
{"bond": "C-C", "radicals_formed": "[CH2]SC + O=[C]c1cccc(C2CC2)c1", "enthalpy_of_homolysis_kcal_per_mol": 76.5}
{"bond": "C-H", "radicals_formed": "CS[CH]C(=O)c1cccc(C2CC2)c1 + hydrogen atom ([H])", "enthalpy_of_homolysis_kcal_per_mol": 84.1}
{"bond": "C-H", "radicals_formed": "[CH2]SCC(=O)c1cccc(C2CC2)c1 + hydrogen atom ([H])", "enthalpy_of_homolysis_kcal_per_mol": 94.4}
{"bond": "C-H", "radicals_formed": "CSCC(=O)c1cccc([C]2CC2)c1 + hydrogen atom ([H])", "enthalpy_of_homolysis_kcal_per_mol": 98.0}
{"bond": "C-C", "radicals_formed": "CSC[C]=O + [c]1cccc(C2CC2)c1", "enthalpy_of_homolysis_kcal_per_mol": 98.7}
{"bond": "C-H", "radicals_formed": "CSCC(=O)c1cccc(C2[CH]C2)c1 + hydrogen atom ([H])", "enthalpy_of_homolysis_kcal_per_mol": 108.3}
{"bond": "C-H", "radicals_formed": "CSCC(=O)c1[c]c(C2CC2)ccc1 + hydrogen atom ([H])", "enthalpy_of_homolysis_kcal_per_mol": 110.8}
{"bond": "C-H", "radicals_formed": "CSCC(=O)c1[c]ccc(C2CC2)c1 + hydrogen atom ([H])", "enthalpy_of_homolysis_kcal_per_mol": 111.9}
{"bond": "C-H", "radicals_formed": "CSCC(=O)c1c[c]cc(C2CC2)c1 + hydrogen atom ([H])", "enthalpy_of_homolysis_kcal_per_mol": 112.8}
{"bond": "C-H", "radicals_formed": "CSCC(=O)c1cc[c]c(C2CC2)c1 + hydrogen atom ([H])", "enthalpy_of_homolysis_kcal_per_mol": 112.9}
{"bond": "C-C", "radicals_formed": "CSCC(=O)c1c[c]ccc1 + [CH]1CC1", "enthalpy_of_homolysis_kcal_per_mol": 113.0}

CC(O)c1ccc(C#N)cc1:

{"bond": "C-C", "radicals_formed": "methyl radical ([CH3]) + N#Cc1ccc([CH]O)cc1", "enthalpy_of_homolysis_kcal_per_mol": 73.9}
{"bond": "C-H", "radicals_formed": "C[C](O)c1ccc(C#N)cc1 + hydrogen atom ([H])", "enthalpy_of_homolysis_kcal_per_mol": 81.5}
{"bond": "C-O", "radicals_formed": "C[CH]c1ccc(C#N)cc1 + hydroxyl radical ([OH])", "enthalpy_of_homolysis_kcal_per_mol": 82.5}
{"bond": "C-C", "radicals_formed": "C[CH]O + N#Cc1cc[c]cc1", "enthalpy_of_homolysis_kcal_per_mol": 99.8}
{"bond": "C-H", "radicals_formed": "[CH2]C(O)c1ccc(C#N)cc1 + hydrogen atom ([H])", "enthalpy_of_homolysis_kcal_per_mol": 103.0}
{"bond": "O-H", "radicals_formed": "CC([O])c1ccc(C#N)cc1 + hydrogen atom ([H])", "enthalpy_of_homolysis_kcal_per_mol": 106.7}
{"bond": "C-H", "radicals_formed": "CC(O)c1[c]cc(C#N)cc1 + hydrogen atom ([H])", "enthalpy_of_homolysis_kcal_per_mol": 113.2}
{"bond": "C-H", "radicals_formed": "CC(O)c1c[c]c(C#N)cc1 + hydrogen atom ([H])", "enthalpy_of_homolysis_kcal_per_mol": 114.3}
{"bond": "C-C", "radicals_formed": "CC(O)c1cc[c]cc1 + [C]#N", "enthalpy_of_homolysis_kcal_per_mol": 134.1}

CN(C)CCCC(=O)N=[N+]=[N-]:

{"bond": "C-N", "radicals_formed": "methyl radical ([CH3]) + C[N]CCCC(=O)N=[N+]=[N-]", "enthalpy_of_homolysis_kcal_per_mol": 77.9}
{"bond": "C-N", "radicals_formed": "CN(C)CCC[C]=O + [N]=[N+]=[N-]", "enthalpy_of_homolysis_kcal_per_mol": 78.8}
{"bond": "C-N", "radicals_formed": "C[N]C + [CH2]CCC(=O)N=[N+]=[N-]", "enthalpy_of_homolysis_kcal_per_mol": 80.6}
{"bond": "C-C", "radicals_formed": "[CH2]N(C)C + [CH2]CC(=O)N=[N+]=[N-]", "enthalpy_of_homolysis_kcal_per_mol": 82.1}
{"bond": "C-C", "radicals_formed": "[CH2]CN(C)C + [CH2]C(=O)N=[N+]=[N-]", "enthalpy_of_homolysis_kcal_per_mol": 85.9}
{"bond": "C-C", "radicals_formed": "[CH2]CCN(C)C + [N-]=[N+]=N[C]=O", "enthalpy_of_homolysis_kcal_per_mol": 91.3}
{"bond": "C-H", "radicals_formed": "CN(C)CC[CH]C(=O)N=[N+]=[N-] + hydrogen atom ([H])", "enthalpy_of_homolysis_kcal_per_mol": 92.6}
{"bond": "C-H", "radicals_formed": "[CH2]N(C)CCCC(=O)N=[N+]=[N-] + hydrogen atom ([H])", "enthalpy_of_homolysis_kcal_per_mol": 92.8}
{"bond": "C-H", "radicals_formed": "CN(C)[CH]CCC(=O)N=[N+]=[N-] + hydrogen atom ([H])", "enthalpy_of_homolysis_kcal_per_mol": 92.9}
{"bond": "C-H", "radicals_formed": "CN(C)C[CH]CC(=O)N=[N+]=[N-] + hydrogen atom ([H])", "enthalpy_of_homolysis_kcal_per_mol": 99.1}